## Bonds broken and formed (calculated, gas phase, 298.15 K, bond dissociation enthalpies in kcal/mol, ±0.5 kcal/mol)

Clc1nccs1 + hydrogen peroxide, OO -> Oc1cnc(Cl)s1 + water, O
Broken: C-H in Clc1nccs1 118.5, O-O in hydrogen peroxide, OO 50.1
Formed: C-O in Oc1cnc(Cl)s1 110.4, H-O in water, O 118.6
ΔH = 168.6 - 229.0 = -60.4 kcal/mol

FC(F)(F)c1cscn1 + methane, C -> CC(F)(F)c1cscn1 + hydrogen fluoride, F
Broken: C-F in FC(F)(F)c1cscn1 120.6, C-H in methane, C 104.7
Formed: C-C in CC(F)(F)c1cscn1 91.4, F-H in hydrogen fluoride, F 136.3
ΔH = 225.3 - 227.7 = -2.4 kcal/mol

Fc1csc(C(F)(F)F)n1 + methane, C -> fluoromethane, CF + FC(F)(F)c1nccs1
Broken: F-C in Fc1csc(C(F)(F)F)n1 126.3, C-H in methane, C 104.7
Formed: F-C in fluoromethane, CF 110.3, C-H in FC(F)(F)c1nccs1 114.7
ΔH = 231.0 - 225.0 = 6.0 kcal/mol

Fc1csc(C2CC2)n1 + hydrogen chloride, Cl -> chlorocyclopropane, ClC1CC1 + Fc1cscn1
Broken: C-C in Fc1csc(C2CC2)n1 116.5, Cl-H in hydrogen chloride, Cl 103.0
Formed: C-Cl in chlorocyclopropane, ClC1CC1 91.7, C-H in Fc1cscn1 112.8
ΔH = 219.5 - 204.5 = 15.0 kcal/mol